Calculated tautomeric equilibria (isolated molecules, 298.15 K, ±1.2 to 3 kJ/mol)

| tautomer A | tautomer B | ΔH (A to B) (kJ/mol) | ΔG (A to B) (kJ/mol) | B at equilibrium (%) |
| --- | --- | --- | --- | --- |
| CC(=O)OC1CC(Cl)=C(O)O1 | CC(=O)OC1CC(Cl)C(=O)O1 | -92 | -91 | >99 |
| C=C(O)OC1CC(Cl)=C(O)O1 | CC(=O)OC1CC(Cl)C(=O)O1 | -197 | -199 | >99 |
| C=C(O)OC1CC(Cl)C(=O)O1 | CC(=O)OC1CC(Cl)C(=O)O1 | -109 | -111 | >99 |
| NC1CCC(=[N+]([O-])O)C1 | NC1CCC([N+](=O)[O-])C1 | -42 | -42 | >99 |
| CC(O)=NC=CC=C=O | CC(=O)NC=CC=C=O | -45 | -47 | >99 |
| CC(O)=NC=CC#CO | CC(=O)NC=CC=C=O | -174 | -174 | >99 |
| C=C(O)NC=CC#CO | CC(=O)NC=CC=C=O | -215 | -215 | >99 |
| CC(=O)N=CCC#CO | CC(=O)NC=CC=C=O | -168 | -165 | >99 |
| O=[N+]([O-])C1C=C(O)N(S)C1 | O=C1CC([N+](=O)[O-])CN1S | -77 | -79 | >99 |
| [O-][N+](O)=C1C=C(O)N(S)C1 | O=C1CC([N+](=O)[O-])CN1S | -106 | -107 | >99 |
| O=C1CC(=[N+]([O-])O)CN1S | O=C1CC([N+](=O)[O-])CN1S | -47 | -44 | >99 |
| CC(C)CC(O)=CC=CC(=O)O | CC(C)CC(=O)C=CCC(=O)O | -15 | -11 | 99 |
| CC(C)C=C(O)CC=CC(=O)O | CC(C)CC(=O)C=CCC(=O)O | -46 | -41 | >99 |
| CC(C)C=C(O)C=CCC(=O)O | CC(C)CC(=O)C=CCC(=O)O | -39 | -33 | >99 |
| CC(C)C=C(O)C=CC=C(O)O | CC(C)CC(=O)C=CCC(=O)O | -125 | -120 | >99 |
| COC(=O)N1CCCC=C1O | COC(=O)N1CCCCC1=O | -46 | -49 | >99 |
| OC#CCCO | O=C=CCCO | -124 | -120 | >99 |
| CSC=C(O)Cc1cccs1 | CSCC(=O)Cc1cccs1 | -25 | -26 | >99 |
| CSCC(O)=Cc1cccs1 | CSCC(=O)Cc1cccs1 | -16 | -18 | >99 |
| NCCOC=CO | NCCOCC=O | -11 | -20 | >99 |
| O=S(=O)(Cc1ccccc1)NC=C(O)O | O=C(O)CNS(=O)(=O)Cc1ccccc1 | -80 | -82 | >99 |
| O=c1cc[nH]c(OC2CCNC3NCCC32)c1 | Oc1ccnc(OC2CCNC3NCCC32)c1 | -29 | -28 | >99 |
| O=C1C=CN=C(OC2CCNC3NCCC32)C1 | Oc1ccnc(OC2CCNC3NCCC32)c1 | -60 | -56 | >99 |
| CC=C1C=CNC(C#N)=N1 | CCc1ccnc(C#N)n1 | -76 | -73 | >99 |